Geometry and vibrations (computed, gas phase, Å, at the energy minimum):

c1ccc(C[C@H]2C[C@H]3CCOC[C@H]3CO2)cc1, C15H20O2:

37
c1ccc(C[C@H]2C[C@H]3CCOC[C@H]3CO2)cc1 C15H20O2
C 0.6519 1.4865 -2.2687
H 0.0291 -0.9507 -0.9103
H -0.3719 -0.2227 -3.1176
H 3.3172 0.6332 -1.9692
C 0.3714 0.5252 -3.4161
O -1.4876 1.2544 -1.1214
H -0.2824 -1.8344 5.5645
H -0.5896 1.5465 0.7038
H -1.7529 1.2952 3.0400
C 0.3527 -0.0881 -0.3227
C -1.0060 -0.1689 4.4164
H -0.3911 -3.4099 3.6591
C -0.6832 -2.3776 3.5258
C -1.1232 -1.9371 2.2813
H 2.9894 -1.3958 -3.2658
H 1.4102 -1.6808 -2.5254
H 2.9429 -0.6805 -0.8534
H -0.9685 0.5236 5.2455
C -0.6206 2.1597 -1.7810
H -0.0222 1.0674 -4.2750
C -0.8848 0.7144 0.0460
C 2.5283 -0.0470 -1.6415
C -1.9546 -0.1147 0.7408
H 1.3238 2.2615 -2.6503
H 0.8282 -0.4729 0.5820
C 2.1226 -0.9041 -2.8293
H -1.1905 2.5730 -2.6131
C 1.3491 0.7659 -1.1072
C -1.5090 -0.6118 2.0876
H -0.3637 2.9804 -1.0985
O 1.5532 -0.1175 -3.8601
C -1.4467 0.2649 3.1722
H -1.1721 -2.6303 1.4512
H -2.8432 0.5093 0.8436
H -2.2169 -0.9521 0.0923
C -0.6217 -1.4939 4.5967
H 1.7324 1.5296 -0.4223

Harmonic vibrations (cm^-1): 26, 37, 56, 95, 148, 181, 209, 218, 289, 324, 332, 354, 382, 398, 411, 445, 469, 485, 511, 560, 598, 629, 631, 678, 712, 763, 808, 830, 851, 860, 884, 893, 898, 929, 950, 963, 987, 1004, 1005, 1009, 1019, 1036, 1050, 1053, 1058, 1086, 1100, 1129, 1138, 1152, 1162, 1173, 1183, 1199, 1205, 1232, 1239, 1255, 1265, 1286, 1301, 1316, 1320, 1329, 1337, 1355, 1361, 1369, 1380, 1385, 1397, 1402, 1415, 1417, 1433, 1480, 1484, 1487, 1496, 1502, 1508, 1518, 1534, 1632, 1655, 2952, 2980, 2991, 3005, 3009, 3030, 3034, 3036, 3048, 3079, 3084, 3086, 3096, 3098, 3106, 3168, 3171, 3186, 3195, 3207
Zero-point energy: 204.7 kcal/mol
Entropy at 298.15 K (vibrations below 60 cm^-1 counted as 60): 494.8 J/(mol K)
Rotational constants (GHz): 1.009, 0.243, 0.218

c1ccc(C[C@H]2C[C@H]3CCOC[C@@H]3CO2)cc1, C15H20O2:

37
c1ccc(C[C@H]2C[C@H]3CCOC[C@@H]3CO2)cc1 C15H20O2
C -0.7241 -4.1290 1.8191
C 1.2450 1.1941 -2.3058
C -0.5463 0.2699 1.0136
O 2.1285 3.4404 -1.9842
H 3.3075 1.7510 -2.0379
C -0.8902 -2.7685 2.0491
H -2.5450 -4.4109 -1.0203
C 1.8835 3.3896 -0.5905
C 0.6839 2.5139 -0.2751
H 0.1352 3.4076 1.6245
H -0.0948 -0.8043 -0.7962
H 2.7729 3.0032 -0.0720
H 0.3258 -0.1469 1.5406
H -0.4340 -2.3105 2.9181
C -2.2390 -2.5925 0.0753
H 1.7986 0.7013 -0.3064
H 1.5063 0.2103 -2.7028
H 2.6147 2.3064 -3.5717
C 2.4044 2.1551 -2.5152
C -1.3177 -4.7264 0.7118
H -0.1369 -4.7230 2.5052
O -0.7456 1.6062 1.4560
H -1.9648 -0.3122 2.4836
H 0.3724 1.5554 -2.8559
H 1.7220 4.4188 -0.2727
C -1.6492 -1.9820 1.1811
H -2.6424 -0.1070 0.8733
C 0.3799 2.4308 1.2088
H -0.1897 2.9414 -0.7777
C -1.7895 -0.5055 1.4247
C -0.2737 0.2267 -0.4837
C -2.0770 -3.9543 -0.1596
H -1.1944 -5.7852 0.5342
H -2.8344 -1.9960 -0.6040
H -1.1626 0.5871 -1.0114
C 0.9174 1.1092 -0.8227
H 1.2532 2.0357 1.7471

Harmonic vibrations (cm^-1): 29, 40, 48, 98, 144, 174, 208, 234, 265, 329, 340, 348, 360, 393, 411, 426, 468, 481, 507, 532, 584, 601, 629, 652, 712, 764, 792, 830, 849, 860, 882, 904, 914, 929, 967, 984, 987, 1004, 1006, 1018, 1019, 1037, 1050, 1078, 1096, 1112, 1124, 1126, 1142, 1145, 1162, 1173, 1193, 1199, 1208, 1222, 1234, 1247, 1259, 1289, 1303, 1310, 1324, 1329, 1335, 1343, 1360, 1364, 1381, 1386, 1401, 1404, 1412, 1421, 1426, 1479, 1486, 1487, 1496, 1500, 1506, 1511, 1534, 1632, 1655, 2952, 2963, 2966, 2972, 2977, 3019, 3028, 3032, 3049, 3077, 3080, 3091, 3096, 3100, 3109, 3166, 3172, 3186, 3195, 3207
Zero-point energy: 204.5 kcal/mol
Entropy at 298.15 K (vibrations below 60 cm^-1 counted as 60): 497.0 J/(mol K)
Rotational constants (GHz): 1.050, 0.223, 0.200

c1ccc(C[C@H]2CC[C@H]3NCc4oncc4[C@@H]3C2)cc1, C17H20N2O:

40
c1ccc(C[C@H]2CC[C@H]3NCc4oncc4[C@@H]3C2)cc1 C17H20N2O
H -0.3523 5.1333 -2.1738
O -1.2140 -1.9879 4.0350
C 0.7798 4.7426 -0.3912
H 1.1855 0.6326 -2.8299
H -1.4643 -1.8051 -2.3025
C -0.3474 -3.5275 2.2833
C 1.4508 3.7764 0.3486
C 1.5026 2.4614 -0.1055
H 0.2335 -3.4451 -1.6667
H -1.1733 0.5559 -2.2479
H 0.7388 5.7642 -0.0416
C 0.1656 4.3867 -1.5883
N 0.3358 -3.4000 0.9945
H 1.3021 -3.1404 1.1579
H -0.2551 2.8043 -2.9713
C 0.8885 2.0913 -1.3007
C -0.4360 -1.4519 -2.1840
C -0.9951 -0.0110 -0.1985
H 0.3029 -4.0466 2.9862
C -1.1706 -0.0703 3.0429
C -0.6768 -1.0201 2.1076
N -1.4947 -0.6222 4.1850
C 0.3036 -2.4317 -1.2718
H 0.0136 -1.4544 -3.1790
C -0.2822 -2.3953 0.1279
C 0.8985 0.6643 -1.7758
H 0.8495 -0.6629 0.6788
C -0.2050 -0.9660 0.6912
H 1.6616 0.1082 -1.2292
H 2.0317 1.7146 0.4738
H -1.2405 -4.1432 2.1548
C -0.7317 -2.1819 2.8002
H -1.3454 -2.6602 0.0645
H 1.3685 -2.1839 -1.2219
H 1.9356 4.0443 1.2769
H -1.3082 0.9931 2.9312
H -2.0446 -0.3207 -0.1931
H -0.9609 1.0025 0.2064
C 0.2210 3.0727 -2.0362
C -0.4719 -0.0204 -1.6377

Harmonic vibrations (cm^-1): 20, 34, 45, 95, 98, 133, 153, 220, 239, 264, 275, 334, 350, 373, 383, 405, 411, 427, 464, 483, 503, 535, 588, 628, 629, 637, 660, 712, 732, 752, 770, 814, 818, 836, 858, 861, 886, 890, 901, 924, 932, 951, 960, 969, 987, 990, 1005, 1017, 1020, 1050, 1060, 1076, 1094, 1110, 1121, 1146, 1154, 1164, 1172, 1190, 1196, 1199, 1214, 1230, 1234, 1239, 1268, 1284, 1295, 1308, 1327, 1332, 1350, 1359, 1363, 1370, 1375, 1383, 1392, 1395, 1408, 1431, 1486, 1487, 1488, 1493, 1497, 1498, 1504, 1514, 1533, 1632, 1654, 1676, 2986, 3000, 3017, 3023, 3026, 3034, 3035, 3039, 3071, 3074, 3084, 3092, 3100, 3164, 3166, 3186, 3194, 3208, 3243, 3500
Zero-point energy: 215.8 kcal/mol
Entropy at 298.15 K (vibrations below 60 cm^-1 counted as 60): 528.3 J/(mol K)
Rotational constants (GHz): 0.565, 0.222, 0.173

c1ccc(C[C@H]2CC[C@@H]3NCc4oncc4[C@H]3C2)cc1, C17H20N2O:

40
c1ccc(C[C@H]2CC[C@@H]3NCc4oncc4[C@H]3C2)cc1 C17H20N2O
N -1.7069 1.8764 2.8985
C 1.0022 -0.6823 2.1289
H -1.5582 2.1140 -2.1677
O -2.4538 4.1609 0.0944
C 0.9926 -2.7618 -4.0811
H 2.7140 -0.8181 -0.0431
C 2.0513 -1.2314 -2.5494
C 1.7400 -1.6130 -3.8512
H -1.2966 3.9191 2.6964
H 0.1058 0.2001 3.8958
C -1.0154 0.8735 0.7034
H -1.0040 -0.7595 2.9268
H -1.7926 0.0981 0.7333
H 1.8605 -0.0031 2.1760
H 2.6339 -0.3353 -2.3761
H -0.0136 -4.4270 -3.1713
C -1.7735 2.5947 -1.2272
C 0.6884 -0.9678 0.6609
H 0.7506 -3.0606 -5.0910
C 1.9112 -1.5601 -0.0472
C -2.0341 3.1927 2.3475
H 2.2669 -2.4177 0.5292
C -1.5791 2.1174 0.0976
H -3.0041 3.5115 2.7264
H -0.0761 0.0734 -1.0725
C 0.1858 0.2946 -0.0356
H 0.1989 1.9140 2.1204
N -2.2870 3.7988 -1.2498
C 1.6236 -1.9883 -1.4600
H 0.9877 1.0420 -0.0617
C -0.1720 -0.0492 2.8718
H -2.5360 1.2933 2.8760
C -0.6383 1.2053 2.1572
C 0.8773 -3.1426 -1.7046
H 2.0817 -1.0137 -4.6837
C 0.5628 -3.5283 -3.0019
H 0.5438 -3.7462 -0.8694
H 1.3068 -1.6060 2.6251
H -0.1164 -1.7124 0.6223
C -2.0283 3.1445 0.8565

Harmonic vibrations (cm^-1): 25, 36, 43, 86, 87, 143, 163, 212, 231, 241, 273, 283, 348, 368, 390, 405, 411, 424, 438, 486, 500, 537, 584, 596, 629, 629, 662, 712, 734, 760, 773, 813, 817, 832, 859, 876, 879, 891, 901, 925, 930, 946, 965, 986, 987, 1005, 1007, 1019, 1050, 1054, 1068, 1079, 1100, 1115, 1122, 1144, 1155, 1166, 1172, 1188, 1195, 1199, 1212, 1234, 1240, 1250, 1268, 1287, 1296, 1304, 1316, 1333, 1347, 1356, 1357, 1369, 1372, 1380, 1390, 1401, 1406, 1431, 1484, 1486, 1487, 1492, 1494, 1495, 1504, 1515, 1533, 1632, 1654, 1676, 2977, 2993, 2997, 3007, 3011, 3019, 3025, 3039, 3067, 3070, 3074, 3091, 3100, 3165, 3169, 3185, 3194, 3207, 3242, 3500
Zero-point energy: 215.6 kcal/mol
Entropy at 298.15 K (vibrations below 60 cm^-1 counted as 60): 532.7 J/(mol K)
Rotational constants (GHz): 0.588, 0.195, 0.156

c1ccc(C[C@H]2CC[C@H]3OCNC[C@@H]3NC2)cc1, C15H22N2O:

40
c1ccc(C[C@H]2CC[C@H]3OCNC[C@@H]3NC2)cc1 C15H22N2O
H 1.3827 -4.4985 -3.2476
C -1.6419 -2.1769 -2.6811
H 1.2329 0.7632 1.8271
C 0.5342 -3.8462 -3.0946
C 2.2034 2.6007 1.3573
H -0.3269 3.2270 1.0216
C -0.2575 -3.4687 -4.1722
H -2.2108 -2.1922 0.0135
C -1.1591 -2.0096 -0.2182
H 2.0682 3.4477 0.6777
C 1.0546 1.6178 1.1579
C -1.5046 1.4798 1.4445
C -1.3444 -0.0339 1.3166
C 0.2374 -3.3855 -1.8150
H 0.7355 4.4914 2.5541
H 0.7997 -0.5292 -1.3849
H 1.1925 -0.8611 0.3042
H 2.5433 2.3686 3.3482
H 1.8258 1.3375 -0.6993
C -0.8506 -2.5440 -1.5906
H -2.3205 -0.4852 1.5109
O -0.0952 2.6642 2.9835
C -0.8854 -0.5061 -0.0662
H -1.4791 0.0293 -0.8150
H -0.5722 -2.5544 0.5264
H -2.1284 1.7122 2.3081
H 0.9951 3.8463 4.1978
C 0.9652 3.5955 3.1415
H 3.1592 2.1326 1.1167
H -0.6743 -0.4235 2.0889
N 2.2524 3.1102 2.7233
C -1.3498 -2.6322 -3.9608
H -2.0402 1.8371 0.5635
H -2.4951 -1.5287 -2.5243
H 0.8586 -3.6824 -0.9793
C -0.2306 2.3033 1.6097
C 0.5836 -0.2248 -0.3605
N 0.9465 1.1811 -0.2246
H -0.0293 -3.8247 -5.1667
H -1.9749 -2.3378 -4.7922

Harmonic vibrations (cm^-1): 29, 31, 46, 75, 114, 178, 191, 205, 246, 277, 315, 326, 344, 374, 403, 411, 417, 419, 482, 489, 513, 570, 577, 598, 629, 661, 711, 748, 772, 805, 819, 826, 858, 865, 866, 897, 924, 928, 970, 987, 996, 1004, 1005, 1018, 1042, 1050, 1059, 1068, 1081, 1091, 1111, 1118, 1148, 1151, 1171, 1180, 1184, 1195, 1199, 1212, 1231, 1235, 1248, 1280, 1306, 1313, 1320, 1327, 1342, 1348, 1350, 1359, 1369, 1377, 1387, 1394, 1401, 1414, 1414, 1431, 1482, 1484, 1488, 1494, 1496, 1500, 1504, 1507, 1509, 1533, 1632, 1654, 2916, 2955, 2970, 3008, 3014, 3020, 3024, 3027, 3044, 3062, 3072, 3080, 3083, 3094, 3135, 3167, 3168, 3185, 3194, 3207, 3521, 3522
Zero-point energy: 223.8 kcal/mol
Entropy at 298.15 K (vibrations below 60 cm^-1 counted as 60): 517.0 J/(mol K)
Rotational constants (GHz): 1.179, 0.178, 0.166

c1ccc(C[C@H]2CC[C@@H]3SCN[C@@H]23)cc1, C13H17NS:

32
c1ccc(C[C@H]2CC[C@@H]3SCN[C@@H]23)cc1 C13H17NS
S 3.6771 -0.6305 -2.1427
C -2.1186 1.6035 3.0266
C -0.0368 -0.2459 -0.7851
C -3.6452 0.2740 1.7321
C -2.5721 -0.3348 1.0941
H -2.7550 -1.0961 0.3460
C -3.4210 1.2474 2.7019
C 1.6087 1.4179 -1.7056
C 0.2236 1.2782 -1.0099
C -1.2578 0.0158 1.4105
H 1.8850 -2.2581 -0.2429
H -1.9333 2.3566 3.7798
H -4.6557 -0.0131 1.4774
C -1.0466 0.9902 2.3835
H 1.5053 1.4469 -2.7908
H 0.2317 1.7928 -0.0486
H -0.2059 -1.7224 0.7643
H 0.8257 -0.3622 1.1969
C -0.1055 -0.6362 0.6946
H 3.5394 -3.0369 -1.5840
C 1.1471 -0.8726 -1.5154
H -4.2552 1.7209 3.1997
H 0.9304 -0.8511 -2.5891
N 1.6389 -2.2051 -1.2255
H -0.9734 -0.5477 -1.2544
H 2.5967 -2.6214 -3.0332
C 2.2795 0.1225 -1.2905
H 2.1381 2.3141 -1.3909
H -0.0335 1.2694 2.6443
C 2.8469 -2.3234 -2.0189
H 2.5064 0.1692 -0.2218
H -0.5650 1.7380 -1.6025

Harmonic vibrations (cm^-1): 29, 47, 62, 90, 136, 148, 219, 232, 328, 343, 361, 404, 411, 471, 496, 506, 569, 583, 628, 646, 703, 714, 757, 790, 808, 849, 852, 859, 869, 906, 926, 948, 956, 987, 999, 1005, 1009, 1019, 1048, 1050, 1087, 1089, 1111, 1128, 1157, 1168, 1174, 1186, 1200, 1231, 1234, 1238, 1273, 1283, 1289, 1297, 1326, 1336, 1338, 1350, 1357, 1363, 1389, 1402, 1484, 1487, 1493, 1500, 1506, 1514, 1533, 1632, 1654, 3010, 3022, 3031, 3058, 3061, 3062, 3077, 3086, 3107, 3124, 3153, 3167, 3168, 3185, 3194, 3207, 3498
Zero-point energy: 174.1 kcal/mol
Entropy at 298.15 K (vibrations below 60 cm^-1 counted as 60): 477.9 J/(mol K)
Rotational constants (GHz): 1.553, 0.248, 0.235